**Calculated enthalpies of homolysis (isolated molecules, 298.15 K, machine-learned potential, ±0.4 kcal/mol)**

C[Si](C)(C)CN=[N+]=[N-]

bond: radicals formed, enthalpy of homolysis (kcal/mol)
C-N: [CH2][Si](C)(C)C + [N]=[N+]=[N-], 68.0
C-Si: C[Si](C)C + [CH2]N=[N+]=[N-], 80.5
C-H: C[Si](C)(C)[CH]N=[N+]=[N-] + [H] (hydrogen atom), 87.5
C-Si: [CH3] (methyl radical) + C[Si](C)CN=[N+]=[N-], 93.4
C-H: [CH2][Si](C)(C)CN=[N+]=[N-] + [H] (hydrogen atom), 101.2

[N-]=[N+]=NCB(O)O

C-N: [N]=[N+]=[N-] + [CH2]B(O)O, 68.5
C-H: [N-]=[N+]=N[CH]B(O)O + [H] (hydrogen atom), 85.3
C-B: [CH2]N=[N+]=[N-] + O[B]O, 96.0
O-H: [N-]=[N+]=NCB([O])O + [H] (hydrogen atom), 117.4
B-O: [N-]=[N+]=NC[B]O + [OH] (hydroxyl radical), 150.9

[N-]=[N+]=NCBr

C-Br: [CH2]N=[N+]=[N-] + [Br] (bromine atom), 61.2
C-N: [N]=[N+]=[N-] + [CH2]Br, 70.8
C-H: [N-]=[N+]=N[CH]Br + [H] (hydrogen atom), 91.7

[N-]=[N+]=NCC(N)=O

C-N: [N]=[N+]=[N-] + [CH2]C(N)=O, 68.4
C-C: [CH2]N=[N+]=[N-] + N[C]=O, 78.5
C-H: [N-]=[N+]=N[CH]C(N)=O + [H] (hydrogen atom), 86.1
C-N: [N-]=[N+]=NC[C]=O + [NH2] (amino radical), 100.3
N-H: [N-]=[N+]=NCC([NH])=O + [H] (hydrogen atom), 114.3

[N-]=[N+]=NCC1CC1

C-N: [N]=[N+]=[N-] + [CH2]C1CC1, 70.0
C-H: [N-]=[N+]=N[CH]C1CC1 + [H] (hydrogen atom), 89.4
C-C: [CH2]N=[N+]=[N-] + [CH]1CC1, 91.0
C-H: [N-]=[N+]=NC[C]1CC1 + [H] (hydrogen atom), 107.6
C-H: [N-]=[N+]=NCC1[CH]C1 + [H] (hydrogen atom), 109.0

[N-]=[N+]=NCC1CCC1

C-N: [N]=[N+]=[N-] + [CH2]C1CCC1, 71.8
C-C: [CH2]N=[N+]=[N-] + [CH]1CCC1, 82.7
C-H: [N-]=[N+]=N[CH]C1CCC1 + [H] (hydrogen atom), 90.0
C-H: [N-]=[N+]=NC[C]1CCC1 + [H] (hydrogen atom), 99.1
C-H: [N-]=[N+]=NCC1C[CH]C1 + [H] (hydrogen atom), 100.3
C-H: [N-]=[N+]=NCC1[CH]CC1 + [H] (hydrogen atom), 100.5

[N-]=[N+]=NCC=O

C-N: [N]=[N+]=[N-] + [CH2]C=O, 62.8
C-C: [CH2]N=[N+]=[N-] + [CH]=O (formyl radical), 72.8
C-H: [N-]=[N+]=N[CH]C=O + [H] (hydrogen atom), 78.9
C-H: [N-]=[N+]=NC[C]=O + [H] (hydrogen atom), 89.1

[N-]=[N+]=NCCC(=O)O

C-N: [N]=[N+]=[N-] + [CH2]CC(=O)O, 71.7
C-C: [CH2]N=[N+]=[N-] + [CH2]C(=O)O, 77.4
C-H: [N-]=[N+]=N[CH]CC(=O)O + [H] (hydrogen atom), 91.3
C-C: [CH2]CN=[N+]=[N-] + O=[C]O, 93.2
C-H: [N-]=[N+]=NC[CH]C(=O)O + [H] (hydrogen atom), 95.6
C-O: [N-]=[N+]=NCC[C]=O + [OH] (hydroxyl radical), 109.8
O-H: [N-]=[N+]=NCCC([O])=O + [H] (hydrogen atom), 110.5